# Electron affinities of radicals (computed, isolated molecules, 298.15 K, ±0.019 eV)

radical: anion | electron affinity (eV)
N[CH]C(=O)C1CC1: N[CH-]C(=O)C1CC1 | 1.110
[NH]CC(=O)C1CC1: [NH-]CC(=O)C1CC1 | 1.223
N[CH]C(=O)CBr: N[CH-]C(=O)CBr | 1.546
NC(=O)[CH]S: NC(=O)[CH-]S | 1.610
[NH]CC(=O)CBr: [NH-]CC(=O)CBr | 1.796
NCC(=O)[C]1CC1: NCC(=O)[C-]1CC1 | 1.849
NC(=O)[CH]OC(F)(F)F: NC(=O)[CH-]OC(F)(F)F | 1.925
N[CH]C(=O)Br: N[CH-]C(=O)Br | 1.944
NCC(=O)[CH]Br: NCC(=O)[CH-]Br | 2.227
NC(=O)C[S]: NC(=O)C[S-] | 2.602
NC(=O)[CH]C(=O)S: NC(=O)[CH-]C(=O)S | 3.085
[NH]C(=O)CS: [NH-]C(=O)CS | 3.233
NC(=O)[CH]C(=O)C(N)=O: NC(=O)[CH-]C(=O)C(N)=O | 3.254
[NH]C(=O)COC(F)(F)F: [NH-]C(=O)COC(F)(F)F | 3.366
NC(=O)CC(=O)[S]: NC(=O)CC(=O)[S-] | 3.369
NC(=O)[CH]C(=O)CC(=O)O: NC(=O)[CH-]C(=O)CC(=O)O | 3.467
[NH]C(=O)CC(=O)C(N)=O: [NH-]C(=O)CC(=O)C(N)=O | 3.625
[NH]C(=O)CC(=O)CC(=O)O: [NH-]C(=O)CC(=O)CC(=O)O | 3.710
NC(=O)CC(=O)[CH]C(=O)O: NC(=O)CC(=O)[CH-]C(=O)O | 3.802
[NH]C(=O)C(=O)CC(N)=O: [NH-]C(=O)C(=O)CC(N)=O | 3.936
NC(=O)CC(=O)CC([O])=O: NC(=O)CC(=O)CC(=O)[O-] | 4.417